Geometry, computed (gas phase, Å, at the energy minimum)

46
C16H29N
H -2.12 2.30 2.40
H -0.16 2.66 0.82
H -1.25 -1.24 3.54
H -1.34 0.29 -2.05
H 1.13 -1.41 -2.51
C -0.92 0.65 0.62
H 0.58 1.43 -3.50
H 3.16 1.54 -3.03
H 2.05 1.96 -1.76
C 0.45 -0.61 -2.82
C 3.08 0.10 -1.45
H 4.12 0.41 -1.32
H -0.47 -2.52 -1.29
H -0.73 3.00 3.18
H 3.11 -0.89 -1.92
H -0.08 -1.00 -3.70
H -1.75 1.11 0.07
H -1.97 0.89 4.26
H -1.71 -2.07 -2.44
C 0.07 0.19 -0.46
C 1.26 0.60 -3.28
H -2.81 -2.84 -0.50
H -0.24 1.06 4.39
C -0.86 -0.41 2.94
C 2.49 -0.02 -0.05
H -2.31 -2.38 1.71
C -0.28 1.78 1.45
C -2.30 -1.88 -0.39
C -0.58 -0.43 -1.71
C -1.69 -1.81 1.01
N 1.17 -0.64 0.02
H -3.06 -1.10 -0.50
C -1.05 0.92 3.68
H 3.16 -0.65 0.55
C -1.25 -1.78 -1.49
C 2.40 1.12 -2.37
H -2.58 -0.05 1.76
H 1.00 -0.95 0.96
H 0.73 1.47 1.75
H 0.21 -0.62 2.81
C -1.09 2.10 2.69
H -0.72 -2.31 1.00
H 2.50 0.98 0.40
H 1.71 0.33 -4.24
C -1.55 -0.40 1.58
H 0.50 1.13 -0.81

Structure: C1CCN[C@H]2[C@@H](CC1)CCC[C@H]1CCCC[C@H]12